**Computed conformers (isolated molecules, atoms numbered as in the SMILES, hydrogens last, ±0.4 kJ/mol)**

CNCC(C)C:

| conformer | shape | ΔE (kJ/mol) |
| --- | --- | --- |
| 1 | C1-N2-C3-C4 180°; N2-C3-C4-C5 -63° | 0.0 |
| 2 | C1-N2-C3-C4 74°; N2-C3-C4-C5 -180° | 1.7 |
| 3 | C1-N2-C3-C4 -178°; N2-C3-C4-C5 -61° | 2.4 |
| 4 | C1-N2-C3-C4 105°; N2-C3-C4-C5 65° | 8.3 |
| 5 | C1-N2-C3-C4 -100°; N2-C3-C4-C5 -176° | 12.0 |

19
CNCC(C)C conformer 1, 0.0 kJ/mol
C -2.7615 0.0850 -0.2006
N -1.4264 -0.4048 -0.5009
C -0.3932 0.4574 0.0499
C 1.0068 -0.0559 -0.2569
C 1.2520 -1.4133 0.3880
C 2.0445 0.9594 0.2030
H -3.5022 -0.5374 -0.6983
H -2.9335 0.0172 0.8733
H -2.9233 1.1290 -0.5006
H -1.3085 -0.4511 -1.5053
H -0.5297 0.4874 1.1358
H -0.4890 1.4951 -0.3075
H 1.0902 -0.1653 -1.3444
H 2.2378 -1.7972 0.1253
H 0.4989 -2.1351 0.0809
H 1.2073 -1.3218 1.4755
H 3.0541 0.6159 -0.0196
H 1.9751 1.1093 1.2823
H 1.9005 1.9260 -0.2799

19
CNCC(C)C conformer 2, 1.7 kJ/mol
C -1.1752 1.9146 0.8830
N -1.4937 0.8311 -0.0327
C -0.3406 0.3665 -0.7913
C 0.6335 -0.4589 0.0443
C 1.8015 -0.8987 -0.8286
C -0.0571 -1.6584 0.6761
H -2.0956 2.3235 1.2937
H -0.6094 2.7296 0.4109
H -0.5836 1.5370 1.7156
H -2.2050 1.1430 -0.6778
H -0.7085 -0.2609 -1.6073
H 0.2124 1.2043 -1.2454
H 1.0279 0.1775 0.8421
H 2.5358 -1.4561 -0.2480
H 1.4500 -1.5489 -1.6325
H 2.3061 -0.0457 -1.2832
H -0.8953 -1.3478 1.2957
H 0.6417 -2.2308 1.2864
H -0.4448 -2.3209 -0.1009

19
CNCC(C)C conformer 3, 2.4 kJ/mol
C 2.0604 -0.1115 1.6347
N 0.7888 -0.3338 0.9660
C 0.6343 0.5301 -0.1948
C -0.7168 0.3556 -0.8818
C -0.9099 -1.0702 -1.3869
C -1.8665 0.7744 0.0254
H 2.1810 -0.8278 2.4446
H 2.9265 -0.1925 0.9645
H 2.0677 0.8883 2.0672
H 0.7433 -1.2985 0.6663
H 0.7275 1.5622 0.1533
H 1.4372 0.3709 -0.9326
H -0.7028 1.0191 -1.7512
H -1.8236 -1.1500 -1.9752
H -0.0761 -1.3875 -2.0150
H -1.0015 -1.7718 -0.5562
H -1.7598 1.8137 0.3365
H -2.8231 0.6713 -0.4873
H -1.8865 0.1579 0.9225

19
CNCC(C)C conformer 4, 8.3 kJ/mol
C 1.2133 -1.7977 -0.8182
N -0.0822 -1.1383 -0.8717
C -0.6116 -0.7582 0.4379
C -0.5078 0.7421 0.7164
C -1.3749 1.5346 -0.2523
C 0.9337 1.2310 0.6667
H 1.4954 -2.1226 -1.8181
H 1.9718 -1.0993 -0.4703
H 1.2307 -2.6690 -0.1504
H -0.7383 -1.7455 -1.3376
H -0.0971 -1.3107 1.2348
H -1.6656 -1.0402 0.4876
H -0.8887 0.8940 1.7317
H -1.0365 1.3668 -1.2743
H -1.3184 2.6026 -0.0422
H -2.4208 1.2318 -0.1864
H 0.9898 2.2911 0.9138
H 1.3405 1.1007 -0.3365
H 1.5668 0.6869 1.3691

CNCC=O:

| conformer | shape | ΔE (kJ/mol) |
| --- | --- | --- |
| 1 | C1-N2-C3-C4 -74°; N2-C3-C4-O5 -8° | 0.0 |
| 2 | C1-N2-C3-C4 -159°; N2-C3-C4-O5 12° | 0.8 |
| 3 | C1-N2-C3-C4 -77°; N2-C3-C4-O5 148° | 3.3 |
| 4 | C1-N2-C3-C4 -171°; N2-C3-C4-O5 -143° | 5.5 |
| 5 | C1-N2-C3-C4 74°; N2-C3-C4-O5 -3° | 7.9 |

12
CNCC=O conformer 1, 0.0 kJ/mol
C -1.0223 -0.2299 -1.1430
N 0.3022 0.3375 -0.9137
C 0.9385 -0.2089 0.2587
C 0.3889 0.2656 1.5855
O -0.4261 1.1485 1.6949
H -1.6954 -0.1439 -0.2846
H -1.4804 0.2718 -1.9918
H -0.9148 -1.2840 -1.3973
H 0.2102 1.3377 -0.7902
H 0.8849 -1.3007 0.2350
H 2.0063 0.0358 0.2654
H 0.8080 -0.2294 2.4812

12
CNCC=O conformer 2, 0.8 kJ/mol
C -0.0397 1.5533 -0.7903
N -0.6268 0.3869 -0.1586
C 0.3313 -0.3994 0.5692
C -0.1360 -1.8116 0.7707
O -1.0797 -2.2929 0.1932
H 0.3310 2.2330 -0.0232
H -0.8004 2.0804 -1.3607
H 0.7978 1.3143 -1.4590
H -1.0955 -0.2061 -0.8299
H 0.5374 0.0399 1.5502
H 1.3132 -0.4837 0.0672
H 0.4674 -2.4140 1.4712

12
CNCC=O conformer 3, 3.3 kJ/mol
C -1.0793 0.6701 0.8073
N 0.0325 -0.2636 0.9143
C 0.9445 -0.1533 -0.2064
C 0.3605 -0.8400 -1.4197
O 0.5595 -0.4886 -2.5556
H -0.7598 1.7150 0.7145
H -1.7232 0.5738 1.6779
H -1.6723 0.4259 -0.0742
H 0.5290 -0.1095 1.7790
H 1.8684 -0.6852 0.0333
H 1.2068 0.8748 -0.4841
H -0.2667 -1.7194 -1.1863

12
CNCC=O conformer 4, 5.5 kJ/mol
C -0.5387 -0.9591 1.3488
N 0.4028 -0.4870 0.3441
C -0.1666 0.5403 -0.5068
C 0.7541 0.8301 -1.6650
O 0.9329 1.9308 -2.1252
H -1.3712 -1.4520 0.8486
H -0.9466 -0.1600 1.9789
H -0.0503 -1.6908 1.9879
H 1.2256 -0.1209 0.8044
H -1.0932 0.1444 -0.9352
H -0.4129 1.4811 -0.0015
H 1.2641 -0.0569 -2.0790